Computed positions (nm), displacements from the relaxed shape (nm), forces (kJ/mol/nm, ±9) and work on the way back, half of force times distance (kJ/mol), a distorted molecule. Atoms in the order of the SMILES, hydrogens last

**C/N=C(\N)C[Si](C)(C)C**

25
positions, displacements, forces, work
C 0.3461 0.0227 0.0798 0.0092 0.0068 0.0069 -7075 -7647 -9417 91.0
N 0.2065 0.0932 0.0281 -0.0053 0.0124 -0.0103 6421 1599 6063 38.3
C 0.1397 0.0311 -0.0475 -0.0043 0.0034 0.0086 -4814 -3075 -7331 26.4
N 0.1676 -0.0867 -0.1284 -0.0160 -0.0035 0.0007 7787 2280 6236 64.1
C 0.0066 0.0941 -0.1017 -0.0057 0.0078 -0.0056 1013 -1057 6466 25.1
Si -0.1333 0.0175 0.0063 -0.0011 0.0019 0.0035 1323 -1735 -974 4.1
C -0.2827 0.0828 -0.0647 0.0073 -0.0092 -0.0031 -4515 -16 -225 16.1
C -0.1203 0.0472 0.1872 -0.0112 -0.0090 0.0042 6446 2843 -2856 54.9
C -0.1377 -0.1728 -0.0224 0.0016 -0.0028 -0.0022 186 -85 4139 4.3
H 0.3225 -0.0884 0.1044 0.0003 -0.0009 -0.0025 140 1973 763 1.8
H 0.4025 -0.0024 -0.0130 -0.0040 -0.0161 -0.0014 238 1134 585 10.0
H 0.3837 0.0775 0.1414 -0.0005 0.0072 -0.0127 4243 5671 6812 23.9
H 0.1015 -0.1254 -0.1770 -0.0098 0.0072 0.0015 -4263 -2740 -2798 -8.9
H 0.2525 -0.1480 -0.0871 -0.0009 -0.0052 0.0009 -3064 1578 -1650 3.5
H 0.0065 0.1986 -0.0863 -0.0093 0.0050 -0.0090 199 1139 229 -0.9
H -0.0023 0.0737 -0.1963 0.0030 0.0022 0.0066 -694 -1181 -5138 19.3
H -0.2851 0.1899 -0.0525 0.0030 -0.0108 -0.0012 70 626 76 3.3
H -0.3808 0.0488 -0.0005 -0.0045 -0.0061 0.0058 2119 548 -1537 10.9
H -0.3079 0.0677 -0.1750 -0.0023 -0.0010 -0.0079 519 -189 1442 6.2
H -0.0128 0.0151 0.2173 0.0025 0.0000 -0.0030 -2088 122 35 2.7
H -0.1994 0.0150 0.2319 -0.0084 -0.0011 -0.0111 -4210 -2515 3138 -1.6
H -0.1196 0.1560 0.1994 -0.0140 -0.0081 0.0011 72 38 124 0.6
H -0.2256 -0.2171 0.0440 -0.0021 -0.0052 0.0090 1556 863 -1378 10.1
H -0.1615 -0.1855 -0.1238 -0.0093 0.0117 0.0013 116 -842 -1372 6.4
H -0.0408 -0.2217 0.0230 0.0077 -0.0035 0.0065 -1726 668 -1433 12.5

Sum of the work: 423.9 kJ/mol. Energy above the relaxed shape: 418.0 kJ/mol